Calculated forces (±0.009 eV/Å), one bond to hydrogen stretched or pressed. Atoms in the order of the SMILES, hydrogens last

molecule	bond	relaxed length (Å)	length (Å)	force on H, away from its neighbour (eV/Å)	energy above the relaxed shape (eV)
CC(=O)Cc1ccc(P(C)C)cc1	C4–H17	1.090	1.309	-3.883	0.519
C=C(N)/C=C\C#N	C1–H8	1.077	1.292	-4.283	0.561
C#CC/C=C\[C@H](O)c1ccc(Cl)cc1	C9–H22	1.083	1.407	-4.712	1.028
COCCOCOCSC	C6–H19	1.090	1.198	-2.621	0.159
CP(C)/C=C\[C@H]1C[C@@H]1O	C3–H13	1.089	1.416	-4.516	1.000
C=CC[C@H]1CCCC1=O	C3–H13	1.092	1.310	-3.858	0.517
CC(C)(C)[C@H]1C[C@@H]1[SiH3]	Si8–H23	1.478	1.773	-2.837	0.520